A relaxed molecule: calculated positions (bohr); atoms in the order of the SMILES, hydrogens last

atom x y z
C1 4.634 1.579 -3.384
C2 2.807 -0.121 -3.083
C3 0.622 0.140 -1.296
O4 0.751 2.556 -0.156
C5 -1.375 3.136 1.421
C6 -3.854 3.147 0.051
C7 -4.187 4.229 -2.219
N8 -2.337 5.481 -3.574
C9 0.644 -1.954 0.655
C10 -1.289 -3.729 0.750
C11 -1.268 -5.653 2.546
C12 0.708 -5.763 4.263
Cl13 0.754 -8.137 6.515
C14 2.656 -3.996 4.213
C15 2.615 -2.103 2.400
H16 6.159 1.244 -4.700
H17 4.643 3.319 -2.318
H18 2.832 -1.871 -4.148
H19 -1.141 -0.019 -2.373
H20 -1.441 1.813 3.005
H21 -0.927 5.003 2.170
H22 -5.468 2.287 0.957
H23 -6.037 4.229 -3.088
H24 -0.545 5.020 -3.118
H25 -2.642 5.647 -5.438
H26 -2.839 -3.606 -0.579
H27 -2.766 -7.035 2.627
H28 4.171 -4.122 5.573
H29 4.117 -0.719 2.331

Bonds of each atom but hydrogen, with their lengths:
C1: C2 2.514, H16 2.042, H17 2.041
C2: C1 2.514, C3 2.835, H18 2.049
C3: C2 2.835, O4 2.675, C9 2.862, H19 2.072
O4: C3 2.675, C5 2.710
C5: O4 2.710, C6 2.832, H20 2.065, H21 2.061
C6: C5 2.832, C7 2.537, H22 2.041
C7: C6 2.537, N8 2.613, H23 2.044
N8: C7 2.613, H24 1.906, H25 1.896
C9: C3 2.862, C10 2.626, C15 2.637
C10: C9 2.626, C11 2.632, H26 2.045
C11: C10 2.632, C12 2.620, H27 2.040
C12: C11 2.620, Cl13 3.273, C14 2.630
Cl13: C12 3.273
C14: C12 2.630, C15 2.621, H28 2.040
C15: C9 2.637, C14 2.621, H29 2.044

Double bonds: C1=C2, C6=C7
Aromatic bonds: C9:C10, C9:C15, C10:C11, C11:C12, C12:C14, C14:C15

SMILES: C=C[C@H](OC/C=C\N)c1ccc(Cl)cc1